Heats of reaction, calculated (isolated molecules, 298.15 K, from a machine-learned potential, ±0.7 kcal/mol)

reaction	type	ΔH (kcal/mol)	ΔG (kcal/mol)
CN(C)C(N)C(=O)OCC1CC1 + [H][H] (hydrogen) -> CC(C)COC(=O)C(N)N(C)C	opening of the three-membered ring with hydrogen	-37.9	-29.9
CN(C)C(N)C(=O)OCC1CC1 + O (water) -> CN(C)C(N)C(=O)O + OCC1CC1 (hydroxymethylcyclopropane)	hydrolysis of the C(=O)-O bond	4.7	3.1
CN(C)C(N)C(=O)OCC1CC1 + ClCl (chlorine) -> CN(CCl)C(N)C(=O)OCC1CC1 + Cl (hydrogen chloride)	chlorination of a saturated carbon	-34.0	-33.4
CN(C)C(N)C(=O)OCC1CC1 + [H][H] (hydrogen) -> CCCCOC(=O)C(N)N(C)C	opening of the three-membered ring with hydrogen	-34.7	-26.5
CN(C)C(N)C(=O)OCC=O + OO (hydrogen peroxide) -> CN(C)C(N)C(=O)OCC(=O)O + O (water)	oxidation of the C(=O)-H group with hydrogen peroxide	-88.3	-86.9
CN(C)C(N)C(=O)OCC=O + O (water) -> CN(C)C(N)C(=O)O + O=CCO	hydrolysis of the C(=O)-O bond	1.9	0.2
CN(C)C(N)C(=O)OCC=O + C (methane) -> C=O (formaldehyde) + CCOC(=O)C(N)N(C)C	exchange of groups with methane	7.9	6.4
CN(C)C(N)C(=O)OCC=O + [H][H] (hydrogen) -> CN(C)C(N)C(=O)OCCO	hydrogenation of the C=O bond	-19.4	-10.7
CN(C)C(N)C(=O)OCCO -> CN(C)C(N)C(=O)OCC=O + [H][H] (hydrogen)	loss of hydrogen from the alcohol	19.4	10.7
CN(C)C(N)C(=O)OCCO + ClCl (chlorine) -> CN(C)C(N)C(=O)OCC(O)Cl + Cl (hydrogen chloride)	chlorination of a saturated carbon	-32.2	-31.6
CN(C)C(N)C(=O)OCCO + C (methane) -> CCO (ethanol) + COC(=O)C(N)N(C)C	exchange of groups with methane	5.7	2.8
CN(C)C(N)C(=O)OCCO + O (water) -> CN(C)C(N)C(=O)O + OCCO (ethylene glycol)	hydrolysis of the C(=O)-O bond	4.2	2.1
CN(C)C(N)C(=O)OCCc1ccccc1 + O[N+](=O)[O-] (nitric acid) -> CN(C)C(N)C(=O)OCCc1cccc([N+](=O)[O-])c1 + O (water)	nitration of the aromatic ring with nitric acid	-31.3	-29.0
CN(C)C(N)C(=O)OCCc1ccccc1 + O (water) -> CN(C)C(N)C(=O)O + OCCc1ccccc1 ((2-hydroxyethyl)benzene)	hydrolysis of the C(=O)-O bond	3.9	1.5
CN(C)C(N)C(=O)OCCc1ccccc1 + C (methane) -> CC(=O)OCCc1ccccc1 + CN(C)CN	exchange of groups with methane	2.8	-1.2
CN(C)C(N)C(=O)OCCc1ccccc1 + ClCl (chlorine) -> CN(C)C(N)C(=O)OCCc1cccc(Cl)c1 + Cl (hydrogen chloride)	chlorination of the aromatic ring	-30.7	-29.5
CN(C)C(N)C(=O)OCCl + C (methane) -> CC(N)N(C)C + O=COCCl	exchange of groups with methane	10.3	7.6
CN(C)C(N)C(=O)OCCl + ClCl (chlorine) -> CN(CCl)C(N)C(=O)OCCl + Cl (hydrogen chloride)	chlorination of a saturated carbon	-30.2	-30.1
CN(C)C(N)C(=O)OCCl + ClCl (chlorine) -> CN(C)C(N)C(=O)OC(Cl)Cl + Cl (hydrogen chloride)	chlorination of a saturated carbon	-25.1	-24.5
CN(C)C(N)C(=O)OCCl + O (water) -> CN(C)C(N)C(=O)OCO + Cl (hydrogen chloride)	exchange of chlorine for hydroxyl	-1.9	-1.1
CN(C)C(N)C(=O)OCO -> CN(C)C(N)C(=O)OC=O + [H][H] (hydrogen)	loss of hydrogen from the alcohol	15.1	5.5
CN(C)C(N)C(=O)OCO + O (water) -> CN(C)C(N)C(=O)O + OCO	hydrolysis of the C(=O)-O bond	3.4	2.2
CN(C)C(N)C(=O)OCO + ClCl (chlorine) -> CN(CCl)C(N)C(=O)OCO + Cl (hydrogen chloride)	chlorination of a saturated carbon	-30.9	-31.0
CN(C)C(N)C(=O)OCO + ClCl (chlorine) -> CN(C)C(N)C(=O)OC(O)Cl + Cl (hydrogen chloride)	chlorination of a saturated carbon	-29.3	-28.9
CN(C)C(N)C(=O)OCS(C)(=O)=O + ClCl (chlorine) -> CN(C)C(N)(Cl)C(=O)OCS(C)(=O)=O + Cl (hydrogen chloride)	chlorination of a saturated carbon	-30.3	-29.4
CN(C)C(N)C(=O)OCS(C)(=O)=O + C (methane) -> CC(N)N(C)C + CS(=O)(=O)COC=O	exchange of groups with methane	9.5	6.9
CN(C)C(N)C(=O)OCS(C)(=O)=O + ClCl (chlorine) -> CN(CCl)C(N)C(=O)OCS(C)(=O)=O + Cl (hydrogen chloride)	chlorination of a saturated carbon	-32.9	-32.1
CN(C)C(N)C(=O)OCS(C)(=O)=O + O (water) -> CN(C)C(N)C(=O)O + CS(=O)(=O)CO	hydrolysis of the C(=O)-O bond	0.4	-1.5
CN(C)C(N)C(=O)OC[N+](=O)[O-] + ClCl (chlorine) -> CN(CCl)C(N)C(=O)OC[N+](=O)[O-] + Cl (hydrogen chloride)	chlorination of a saturated carbon	-32.4	-32.0
CN(C)C(N)C(=O)OC[N+](=O)[O-] + O (water) -> CN(C)C(N)C(=O)O + O=[N+]([O-])CO	hydrolysis of the C(=O)-O bond	-0.7	-2.6
CN(C)C(N)C(=O)OC[N+](=O)[O-] + C (methane) -> CC(N)N(C)C + O=COC[N+](=O)[O-]	exchange of groups with methane	7.9	5.5
CN(C)C(N)C(=O)OC[N+](=O)[O-] + C (methane) -> CC(=O)OC[N+](=O)[O-] + CN(C)CN	exchange of groups with methane	1.5	-1.6
CN(C)C(N)C(=O)OCc1ccccc1 + ClCl (chlorine) -> CN(C)C(N)C(=O)OCc1cccc(Cl)c1 + Cl (hydrogen chloride)	chlorination of the aromatic ring	-27.9	-27.6
CN(C)C(N)C(=O)OCc1ccccc1 + O[N+](=O)[O-] (nitric acid) -> CN(C)C(N)C(=O)OCc1ccc([N+](=O)[O-])cc1 + O (water)	nitration of the aromatic ring with nitric acid	-28.8	-27.8
CN(C)C(N)C(=O)OCc1ccccc1 + O (water) -> CN(C)C(N)C(=O)O + OCc1ccccc1 (benzyl alcohol)	hydrolysis of the C(=O)-O bond	5.7	2.9
CN(C)C(N)C(=O)OCc1ccccc1 + ClCl (chlorine) -> CN(C)C(N)C(=O)OCc1ccc(Cl)cc1 + Cl (hydrogen chloride)	chlorination of the aromatic ring	-28.4	-27.6
CN(C)COC(=O)C(N)C#N + ClCl (chlorine) -> CN(C)C(Cl)OC(=O)C(N)C#N + Cl (hydrogen chloride)	chlorination of a saturated carbon	-29.5	-29.2
CN(C)COC(=O)C(N)C#N + C (methane) -> CC(N)C#N + CN(C)COC=O	exchange of groups with methane	5.4	2.9
CN(C)COC(=O)C(N)C#N + O (water) -> CN(C)COC(=O)C(N)C(N)=O	addition of water to the C≡N bond	-23.8	-11.9
CN(C)COC(=O)C(N)C#N + O (water) -> CN(C)CO + N#CC(N)C(=O)O	hydrolysis of the C(=O)-O bond	6.7	4.8
CN(C)COC(=O)C(N)C(N)=O + C (methane) -> CC(=O)OCN(C)C + NCC(N)=O	exchange of groups with methane	4.8	0.9
CN(C)COC(=O)C(N)C(N)=O + O (water) -> CN(C)COC(=O)C(N)C(=O)O + N (ammonia)	hydrolysis of the C(=O)-N bond	3.1	3.5
CN(C)COC(=O)C(N)C(N)=O + ClCl (chlorine) -> CN(CCl)COC(=O)C(N)C(N)=O + Cl (hydrogen chloride)	chlorination of a saturated carbon	-31.3	-30.7
CN(C)COC(=O)C(N)C(N)=O + O (water) -> CN(C)CO + NC(=O)C(N)C(=O)O	hydrolysis of the C(=O)-O bond	2.1	1.0
CN(C)COC(=O)C(N)C1CC1 + [H][H] (hydrogen) -> CCCC(N)C(=O)OCN(C)C	opening of the three-membered ring with hydrogen	-36.4	-28.7
CN(C)COC(=O)C(N)C1CC1 + O (water) -> CN(C)CO + NC(C(=O)O)C1CC1	hydrolysis of the C(=O)-O bond	4.3	3.2
CN(C)COC(=O)C(N)C1CC1 + [H][H] (hydrogen) -> CC(C)C(N)C(=O)OCN(C)C	opening of the three-membered ring with hydrogen	-38.6	-30.0
CN(C)COC(=O)C(N)C1CC1 + C (methane) -> CC(N)C1CC1 + CN(C)COC=O	exchange of groups with methane	8.2	6.0